Reaction energies (computed, isolated molecules, 298.15 K, ±0.9 kcal/mol)

reaction: heat of reaction (kcal/mol) | Gibbs energy of reaction (kcal/mol) | log10 K
- CC(=O)Oc1cc(-c2ccccc2)[nH]n1 + nitric acid, O[N+](=O)[O-] = CC(=O)Oc1cc(-c2ccc([N+](=O)[O-])cc2)[nH]n1 + water, O: -29.9 | -28.4 | 20.8
- CC(=O)Oc1cc(-c2ccccc2)[nH]n1 + methane, C = ethane, CC + O=COc1cc(-c2ccccc2)[nH]n1: 10.2 | 9.9 | -7.3
- CC(=O)Oc1cc(-c2ccccc2)[nH]n1 + water, O = acetic acid, CC(=O)O + Oc1cc(-c2ccccc2)[nH]n1: -3.9 | -5.3 | 3.9
- CC(=O)Oc1cc(-c2ccccc2)[nH]n1 + chlorine, ClCl = CC(=O)Oc1cc(-c2ccc(Cl)cc2)[nH]n1 + hydrogen chloride, Cl: -29.0 | -28.4 | 20.8
- CC(=O)Oc1cc(-c2ccccc2)[nH]n1 + chlorine, ClCl = CC(=O)Oc1cc(-c2cccc(Cl)c2)[nH]n1 + hydrogen chloride, Cl: -29.0 | -28.3 | 20.8
- CC(=O)Oc1cc(-c2ccccc2)[nH]n1 + nitric acid, O[N+](=O)[O-] = CC(=O)Oc1cc(-c2cccc([N+](=O)[O-])c2)[nH]n1 + water, O: -29.7 | -28.1 | 20.6
- CC(=O)Oc1cc(-c2ccccc2)[nH]n1 + chlorine, ClCl = O=C(CCl)Oc1cc(-c2ccccc2)[nH]n1 + hydrogen chloride, Cl: -22.8 | -21.9 | 16.0